**Calculated conformers (gas phase, atoms numbered as in the SMILES, hydrogens last, ±0.004 eV)**

**CC(=O)N/C=C\[Si](C)(C)C**

conformer: shape | energy above the lowest (eV)
1: C1-C2-N4-C5 177°; C2-N4-C5-C6 -180°; C5-C6-Si7-C8 -121° | 0.000
2: C1-C2-N4-C5 -178°; C2-N4-C5-C6 179°; C5-C6-Si7-C8 179° | 0.023
3: C1-C2-N4-C5 0°; C2-N4-C5-C6 180°; C5-C6-Si7-C8 60° | 0.066

**CC(=O)N/C=C/c1ccc(N)cc1**

1: C1-C2-N4-C5 -180°; C2-N4-C5-C6 -179°; C5-C6-C7-C8 -173°; C9-C10-N11-H22 27° | 0.000
2: C1-C2-N4-C5 -179°; C2-N4-C5-C6 179°; C5-C6-C7-C8 171°; C9-C10-N11-H22 -157° | 0.001
3: C1-C2-N4-C5 -2°; C2-N4-C5-C6 -175°; C5-C6-C7-C8 17°; C9-C10-N11-H22 157° | 0.064
4: C1-C2-N4-C5 -178°; C2-N4-C5-C6 0°; C5-C6-C7-C8 -163°; C9-C10-N11-H22 -156° | 0.097

**CC(=O)N/C=C\c1ccc(N)cc1**

1: C1-C2-N4-C5 174°; C2-N4-C5-C6 -180°; C5-C6-C7-C8 138°; C9-C10-N11-H22 27° | 0.000
2: C1-C2-N4-C5 -177°; C2-N4-C5-C6 180°; C5-C6-C7-C8 -139°; C9-C10-N11-H22 27° | 0.004
3: C1-C2-N4-C5 -180°; C2-N4-C5-C6 -179°; C5-C6-C7-C8 92°; C9-C10-N11-H22 27° | 0.058
4: C1-C2-N4-C5 -4°; C2-N4-C5-C6 179°; C5-C6-C7-C8 142°; C9-C10-N11-H22 -27° | 0.065

**CC(=O)N/C=C/c1ccc([N+](=O)[O-])cc1**

1: C1-C2-N4-C5 180°; C2-N4-C5-C6 179°; C5-C6-C7-C8 -4°; C9-C10-N11-O12 1° | 0.000
2: C1-C2-N4-C5 -2°; C2-N4-C5-C6 -176°; C5-C6-C7-C8 13°; C9-C10-N11-O12 179° | 0.074
3: C1-C2-N4-C5 177°; C2-N4-C5-C6 0°; C5-C6-C7-C8 -17°; C9-C10-N11-O12 -1° | 0.081

**CC(=O)N/C=C\c1ccc([N+](=O)[O-])cc1**

1: C1-C2-N4-C5 -177°; C2-N4-C5-C6 178°; C5-C6-C7-C8 40°; C9-C10-N11-O12 180° | 0.000
2: C1-C2-N4-C5 174°; C2-N4-C5-C6 -178°; C5-C6-C7-C8 143°; C9-C10-N11-O12 180° | 0.000
3: C1-C2-N4-C5 5°; C2-N4-C5-C6 179°; C5-C6-C7-C8 38°; C9-C10-N11-O12 0° | 0.073
4: C1-C2-N4-C5 174°; C2-N4-C5-C6 47°; C5-C6-C7-C8 29°; C9-C10-N11-O12 -3° | 0.223

**CC(=O)N/C=C/c1cccs1**

1: C1-C2-N4-C5 -178°; C2-N4-C5-C6 180°; C5-C6-C7-C8 180° | 0.000
2: C1-C2-N4-C5 178°; C2-N4-C5-C6 -180°; C5-C6-C7-C8 1° | 0.035
3: C1-C2-N4-C5 0°; C2-N4-C5-C6 180°; C5-C6-C7-C8 -180° | 0.047
4: C1-C2-N4-C5 -178°; C2-N4-C5-C6 -1°; C5-C6-C7-C8 179° | 0.062
5: C1-C2-N4-C5 0°; C2-N4-C5-C6 -180°; C5-C6-C7-C8 0° | 0.102